Relaxed molecules: calculated positions (Å); atoms in the order of the SMILES, hydrogens last

C1: at (-1.683, -2.727, -1.985)
O2: at (-0.388, -2.522, -1.458)
C3: at (-0.066, -1.254, -1.092)
C4: at (1.221, -1.074, -0.584)
C5: at (1.639, 0.183, -0.181)
C6: at (0.787, 1.287, -0.268)
C7: at (1.215, 2.620, 0.255)
S8: at (0.490, 3.022, 1.888)
S9: at (1.124, 1.498, 3.068)
C10: at (-0.181, 0.257, 2.882)
C11: at (-0.490, 1.094, -0.783)
C12: at (-0.925, -0.161, -1.198)
H13: at (-1.834, -2.148, -2.900)
H14: at (-1.750, -3.786, -2.213)
H15: at (-2.453, -2.462, -1.259)
H16: at (1.874, -1.932, -0.514)
H17: at (2.635, 0.311, 0.220)
H18: at (0.871, 3.435, -0.383)
H19: at (2.298, 2.681, 0.343)
H20: at (0.040, -0.520, 3.613)
H21: at (-0.176, -0.167, 1.882)
H22: at (-1.147, 0.703, 3.105)
H23: at (-1.171, 1.933, -0.845)
H24: at (-1.923, -0.272, -1.593)

Bonds of each atom but hydrogen, with their lengths:
C1: O2 1.413, H13 1.093, H14 1.085, H15 1.091
O2: C1 1.413, C3 1.358
C3: O2 1.358, C4 1.395, C12 1.394
C4: C3 1.395, C5 1.385, H16 1.080
C5: C4 1.385, C6 1.397, H17 1.081
C6: C5 1.397, C7 1.495, C11 1.390
C7: C6 1.495, S8 1.831, H18 1.091, H19 1.088
S8: C7 1.831, S9 2.029
S9: S8 2.029, C10 1.810
C10: S9 1.810, H20 1.089, H21 1.086, H22 1.087
C11: C6 1.390, C12 1.392, H23 1.082
C12: C3 1.394, C11 1.392, H24 1.079

Aromatic bonds: C3:C4, C3:C12, C4:C5, C5:C6, C6:C11, C11:C12

SMILES: COc1ccc(CSSC)cc1

C1: at (-3.120, -3.608, 2.690)
C2: at (-1.918, -3.042, 2.635)
C3: at (-1.513, -1.985, 1.642)
C4: at (-2.233, -2.198, 0.324)
O5: at (-3.300, -1.701, 0.068)
O6: at (-0.110, -2.126, 1.456)
C7: at (0.505, -1.141, 0.760)
C8: at (-0.056, -0.052, 0.215)
C9: at (0.716, 0.959, -0.516)
C10: at (2.091, 1.145, -0.330)
C11: at (2.786, 2.101, -1.052)
C12: at (2.091, 2.884, -1.962)
N13: at (2.820, 3.903, -2.722)
O14: at (2.189, 4.567, -3.531)
O15: at (4.017, 4.026, -2.503)
C16: at (0.728, 2.743, -2.162)
C17: at (0.049, 1.780, -1.433)
H18: at (-3.908, -3.353, 1.995)
H19: at (-3.345, -4.338, 3.453)
H20: at (-1.141, -3.306, 3.341)
H21: at (-1.743, -0.986, 2.024)
H22: at (-1.719, -2.883, -0.372)
H23: at (1.561, -1.350, 0.677)
H24: at (-1.124, 0.110, 0.262)
H25: at (2.623, 0.559, 0.406)
H26: at (3.844, 2.258, -0.913)
H27: at (0.224, 3.377, -2.874)
H28: at (-1.015, 1.654, -1.579)

Bonds of each atom but hydrogen, with their lengths:
C1: C2 1.330, H18 1.081, H19 1.080
C2: C1 1.330, C3 1.506, H20 1.083
C3: C2 1.506, C4 1.517, O6 1.422, H21 1.094
C4: C3 1.517, O5 1.205, H22 1.104
O5: C4 1.205
O6: C3 1.422, C7 1.354
C7: O6 1.354, C8 1.341, H23 1.080
C8: C7 1.341, C9 1.467, H24 1.081
C9: C8 1.467, C10 1.400, C17 1.400
C10: C9 1.400, C11 1.385, H25 1.081
C11: C10 1.385, C12 1.387, H26 1.079
C12: C11 1.387, N13 1.465, C16 1.385
N13: C12 1.465, O14 1.222, O15 1.223
O14: N13 1.222
O15: N13 1.223
C16: C12 1.385, C17 1.386, H27 1.078
C17: C9 1.400, C16 1.386, H28 1.081

Double bonds: C1=C2, C4=O5, C7=C8, N13=O14
Aromatic bonds: C9:C10, C9:C17, C10:C11, C11:C12, C12:C16, C16:C17

SMILES: C=C[C@H](C=O)O/C=C/c1ccc([N+](=O)[O-])cc1

C1: at (-0.315, 3.010, 0.653)
Si2: at (-0.373, 1.276, 1.323)
C3: at (1.329, 0.718, 1.846)
C4: at (-1.568, 1.141, 2.747)
C5: at (-1.003, 0.121, -0.051)
C6: at (-0.018, 0.035, -1.160)
O7: at (0.135, 0.917, -1.983)
C8: at (0.877, -1.201, -1.250)
O9: at (1.870, -0.991, -2.207)
C10: at (0.021, -2.412, -1.566)
C11: at (0.403, -3.347, -2.618)
O12: at (-0.640, -2.385, -2.826)
H13: at (0.111, 3.696, 1.385)
H14: at (0.292, 3.053, -0.252)
H15: at (-1.313, 3.365, 0.398)
H16: at (2.047, 0.795, 1.027)
H17: at (1.325, -0.316, 2.195)
H18: at (1.698, 1.339, 2.664)
H19: at (-2.578, 1.414, 2.440)
H20: at (-1.277, 1.806, 3.561)
H21: at (-1.601, 0.124, 3.143)
H22: at (-1.932, 0.549, -0.430)
H23: at (-1.209, -0.859, 0.380)
H24: at (1.336, -1.366, -0.267)
H25: at (1.602, -0.182, -2.671)
H26: at (-0.591, -2.776, -0.748)
H27: at (1.309, -3.151, -3.172)
H28: at (0.063, -4.373, -2.559)

Bonds of each atom but hydrogen, with their lengths:
C1: Si2 1.860, H13 1.090, H14 1.091, H15 1.090
Si2: C1 1.860, C3 1.866, C4 1.864, C5 1.902
C3: Si2 1.866, H16 1.092, H17 1.091, H18 1.091
C4: Si2 1.864, H19 1.090, H20 1.091, H21 1.092
C5: Si2 1.902, C6 1.486, H22 1.091, H23 1.090
C6: C5 1.486, O7 1.216, C8 1.529
O7: C6 1.216
C8: C6 1.529, O9 1.395, C10 1.516, H24 1.097
O9: C8 1.395, H25 0.970
C10: C8 1.516, C11 1.458, O12 1.423, H26 1.085
C11: C10 1.458, O12 1.434, H27 1.080, H28 1.082
O12: C10 1.423, C11 1.434

Double bond: C6=O7

SMILES: C[Si](C)(C)CC(=O)[C@H](O)[C@@H]1CO1

O1: at (-2.580, 0.630, 2.232)
C2: at (-2.486, -0.569, 2.281)
O3: at (-3.557, -1.384, 2.262)
C4: at (-1.203, -1.343, 2.371)
C5: at (0.012, -0.450, 2.250)
C6: at (1.300, -1.233, 2.434)
O7: at (1.472, -2.219, 3.092)
O8: at (2.284, -0.651, 1.715)
C9: at (1.766, 0.515, 1.041)
C10: at (0.260, 0.289, 0.931)
C11: at (-0.107, -0.545, -0.301)
C12: at (0.219, 0.162, -1.587)
C13: at (-0.548, 1.252, -2.001)
C14: at (-0.244, 1.931, -3.174)
C15: at (0.838, 1.528, -3.953)
C16: at (1.609, 0.444, -3.550)
C17: at (1.298, -0.234, -2.375)
H18: at (-4.335, -0.812, 2.221)
H19: at (-1.214, -2.126, 1.614)
H20: at (-1.182, -1.864, 3.331)
H21: at (-0.015, 0.293, 3.053)
H22: at (1.999, 1.392, 1.645)
H23: at (2.272, 0.590, 0.082)
H24: at (-0.276, 1.236, 0.899)
H25: at (-1.176, -0.762, -0.275)
H26: at (0.417, -1.505, -0.266)
H27: at (-1.394, 1.567, -1.403)
H28: at (-0.850, 2.770, -3.484)
H29: at (1.075, 2.054, -4.867)
H30: at (2.448, 0.123, -4.151)
H31: at (1.899, -1.080, -2.068)

Bonds of each atom but hydrogen, with their lengths:
O1: C2 1.204
C2: O1 1.204, O3 1.346, C4 1.501
O3: C2 1.346, H18 0.967
C4: C2 1.501, C5 1.513, H19 1.089, H20 1.092
C5: C4 1.513, C6 1.519, C10 1.532, H21 1.094
C6: C5 1.519, O7 1.198, O8 1.351
O7: C6 1.198
O8: C6 1.351, C9 1.443
C9: O8 1.443, C10 1.527, H22 1.090, H23 1.087
C10: C5 1.532, C9 1.527, C11 1.532, H24 1.089
C11: C10 1.532, C12 1.503, H25 1.091, H26 1.094
C12: C11 1.503, C13 1.396, C17 1.394
C13: C12 1.396, C14 1.389, H27 1.083
C14: C13 1.389, C15 1.393, H28 1.080
C15: C14 1.393, C16 1.390, H29 1.081
C16: C15 1.390, C17 1.392, H30 1.081
C17: C12 1.394, C16 1.392, H31 1.082

Double bonds: O1=C2, C6=O7
Aromatic bonds: C12:C13, C12:C17, C13:C14, C14:C15, C15:C16, C16:C17

SMILES: O=C(O)C[C@H]1C(=O)OC[C@H]1Cc1ccccc1

C1: at (-1.197, 1.476, -2.860)
C2: at (0.078, 1.481, -3.256)
O3: at (1.177, 1.132, -2.546)
C4: at (0.968, 0.792, -1.161)
N5: at (2.226, 0.826, -0.478)
C6: at (0.357, -0.583, -1.081)
C7: at (-0.172, -1.211, -0.027)
C8: at (-0.381, -0.782, 1.406)
C9: at (-0.420, 0.730, 1.616)
C10: at (-1.712, -1.374, 1.878)
C11: at (0.757, -1.377, 2.243)
H12: at (-1.520, 1.142, -1.887)
H13: at (-1.946, 1.807, -3.562)
H14: at (0.359, 1.794, -4.252)
H15: at (0.321, 1.564, -0.744)
H16: at (2.815, 0.068, -0.797)
H17: at (2.703, 1.697, -0.676)
H18: at (0.407, -1.124, -2.018)
H19: at (-0.489, -2.235, -0.212)
H20: at (0.544, 1.185, 1.399)
H21: at (-0.663, 0.939, 2.658)
H22: at (-1.187, 1.195, 0.995)
H23: at (-2.545, -0.970, 1.302)
H24: at (-1.717, -2.459, 1.769)
H25: at (-1.877, -1.138, 2.930)
H26: at (0.596, -1.166, 3.302)
H27: at (0.809, -2.459, 2.117)
H28: at (1.712, -0.948, 1.943)

Bonds of each atom but hydrogen, with their lengths:
C1: C2 1.335, H12 1.078, H13 1.079
C2: C1 1.335, O3 1.354, H14 1.081
O3: C2 1.354, C4 1.441
C4: O3 1.441, N5 1.432, C6 1.507, H15 1.090
N5: C4 1.432, H16 1.012, H17 1.013
C6: C4 1.507, C7 1.336, H18 1.083
C7: C6 1.336, C8 1.510, H19 1.088
C8: C7 1.510, C9 1.527, C10 1.531, C11 1.533
C9: C8 1.527, H20 1.088, H21 1.090, H22 1.091
C10: C8 1.531, H23 1.090, H24 1.090, H25 1.091
C11: C8 1.533, H26 1.092, H27 1.091, H28 1.089

Double bonds: C1=C2, C6=C7

SMILES: C=CO[C@H](N)/C=C\C(C)(C)C

C1: at (-1.634, -1.030, 2.735)
N2: at (-0.530, -0.982, 1.794)
C3: at (-0.025, -2.318, 1.540)
C4: at (-0.895, -0.303, 0.561)
C5: at (0.320, 0.320, -0.113)
C6: at (0.922, 1.400, 0.782)
C7: at (1.430, 0.902, 2.110)
O8: at (1.259, 1.480, 3.157)
C9: at (-0.044, 0.887, -1.469)
C10: at (1.087, 1.396, -2.392)
C11: at (0.309, 0.814, -3.593)
C12: at (-0.459, -0.085, -2.600)
H13: at (-1.953, -0.017, 2.976)
H14: at (-2.497, -1.588, 2.342)
H15: at (-1.306, -1.511, 3.655)
H16: at (0.824, -2.281, 0.859)
H17: at (0.312, -2.765, 2.474)
H18: at (-0.792, -2.972, 1.097)
H19: at (-1.594, 0.500, 0.807)
H20: at (-1.416, -0.982, -0.134)
H21: at (1.075, -0.459, -0.276)
H22: at (1.783, 1.845, 0.272)
H23: at (0.202, 2.200, 0.968)
H24: at (2.055, -0.008, 2.066)
H25: at (-0.804, 1.666, -1.353)
H26: at (1.314, 2.460, -2.392)
H27: at (2.006, 0.835, -2.211)
H28: at (-0.348, 1.562, -4.034)
H29: at (0.879, 0.331, -4.382)
H30: at (0.037, -1.049, -2.474)
H31: at (-1.520, -0.252, -2.773)

Bonds of each atom but hydrogen, with their lengths:
C1: N2 1.451, H13 1.089, H14 1.100, H15 1.089
N2: C1 1.451, C3 1.451, C4 1.454
C3: N2 1.451, H16 1.089, H17 1.089, H18 1.101
C4: N2 1.454, C5 1.523, H19 1.093, H20 1.103
C5: C4 1.523, C6 1.526, C9 1.514, H21 1.097
C6: C5 1.526, C7 1.507, H22 1.095, H23 1.092
C7: C6 1.507, O8 1.208, H24 1.105
O8: C7 1.208
C9: C5 1.514, C10 1.546, C12 1.548, H25 1.094
C10: C9 1.546, C11 1.545, H26 1.088, H27 1.092
C11: C10 1.545, C12 1.544, H28 1.089, H29 1.087
C12: C9 1.548, C11 1.544, H30 1.091, H31 1.088

Double bond: C7=O8

SMILES: CN(C)C[C@H](CC=O)C1CCC1

C1: at (1.299, -1.195, 0.818)
C2: at (0.731, -0.036, -0.005)
C3: at (0.943, -0.288, -1.490)
C4: at (1.420, 1.265, 0.416)
C5: at (-0.729, 0.090, 0.335)
N6: at (-1.647, -0.003, -0.535)
C7: at (-3.007, 0.125, -0.138)
F8: at (-3.200, 0.348, 1.222)
H9: at (1.139, -1.037, 1.886)
H10: at (0.831, -2.138, 0.537)
H11: at (2.373, -1.282, 0.647)
H12: at (0.528, 0.522, -2.087)
H13: at (0.456, -1.210, -1.801)
H14: at (2.011, -0.369, -1.699)
H15: at (1.047, 2.108, -0.166)
H16: at (2.495, 1.185, 0.254)
H17: at (1.251, 1.477, 1.473)
H18: at (-0.957, 0.270, 1.388)
H19: at (-3.451, 0.966, -0.666)
H20: at (-3.533, -0.795, -0.388)

Bonds of each atom but hydrogen, with their lengths:
C1: C2 1.531, H9 1.091, H10 1.090, H11 1.091
C2: C1 1.531, C3 1.521, C4 1.531, C5 1.504
C3: C2 1.521, H12 1.088, H13 1.088, H14 1.091
C4: C2 1.531, H15 1.090, H16 1.090, H17 1.091
C5: C2 1.504, N6 1.268, H18 1.092
N6: C5 1.268, C7 1.423
C7: N6 1.423, F8 1.392, H19 1.088, H20 1.089
F8: C7 1.392

Double bond: C5=N6

SMILES: CC(C)(C)/C=N/CF